**Conformers of C=CCCC(=O)C(=O)CCC(C)=O (computed, isolated molecules, atoms numbered as in the SMILES, hydrogens last, from a machine-learned potential, ±0.4 kJ/mol)**

| conformer | shape | relative energy (kJ/mol) |
| --- | --- | --- |
| 1 | C1-C2-C3-C4 -115°; C2-C3-C4-C5 60°; C3-C4-C5-O6 -116°; C4-C5-C7-O8 29°; C5-C7-C9-C10 174° | 0.0 |
| 2 | C1-C2-C3-C4 118°; C2-C3-C4-C5 178°; C3-C4-C5-O6 0°; C4-C5-C7-O8 25°; C5-C7-C9-C10 129° | 2.4 |
| 3 | C1-C2-C3-C4 -119°; C2-C3-C4-C5 -71°; C3-C4-C5-O6 -6°; C4-C5-C7-O8 21°; C5-C7-C9-C10 127° | 2.9 |
| 4 | C1-C2-C3-C4 -7°; C2-C3-C4-C5 -65°; C3-C4-C5-O6 124°; C4-C5-C7-O8 -37°; C5-C7-C9-C10 -163° | 4.4 |